# Calculated geometry (gas phase, Å, at the energy minimum)

21
C8H10F2S
H -3.982 -4.347 -0.879
C -2.964 -3.971 -0.923
H 0.767 3.554 1.935
C 0.540 -0.293 -0.558
F 2.679 4.515 0.372
C 1.206 0.793 -0.105
F 3.403 3.378 2.087
H -1.398 -0.059 0.435
C 0.655 1.785 0.796
H 1.067 -0.958 -1.233
H -2.348 -4.516 -0.214
H -0.816 -2.418 -1.431
S -3.042 -2.221 -0.500
H -2.583 -4.100 -1.933
H 3.201 2.603 0.271
H 2.224 0.923 -0.446
C 2.672 3.275 0.940
C -1.381 -1.777 -0.763
C -0.816 -0.674 -0.238
C 1.280 2.877 1.264
H -0.364 1.632 1.125
SMILES: CS/C=C/C=C\C=C/C(F)F